Heats of reaction, computed (gas phase, 298.15 K, ±0.8 kcal/mol)

| reaction | type | reaction enthalpy (kcal/mol) | Gibbs energy of reaction (kcal/mol) |
| --- | --- | --- | --- |
| N#CCC(=O)CC(O)c1ccco1 + ClCl (chlorine) → N#CCC(=O)CC(O)c1cc(Cl)co1 + Cl (hydrogen chloride) | chlorination of the aromatic ring | -25.9 | -25.3 |
| CN(C)CCc1cccc(F)c1 + ClCl (chlorine) → CN(C)CCc1ccc(Cl)c(F)c1 + Cl (hydrogen chloride) | chlorination of the aromatic ring | -26.7 | -26.1 |
| COC(=O)C1CC(CO)CCC1=O + C (methane) → CO (methanol) + COC(=O)C1CC(C)CCC1=O | exchange of groups with methane | 5.4 | 3.5 |
| Fc1csc(-c2ccccc2)n1 + ClCl (chlorine) → Fc1csc(-c2ccc(Cl)cc2)n1 + Cl (hydrogen chloride) | chlorination of the aromatic ring | -29.1 | -28.7 |